# Deprotonation enthalpies of CC(N)C(=O)NCC1CC1, computed (isolated molecules, 298.15 K, ±0.02 eV)

ion formed,atom,deprotonation enthalpy (eV)
CC(N)C(=O)[N-]CC1CC1,N,15.487
C[C-](N)C(=O)NCC1CC1,C,16.379
CC([NH-])C(=O)NCC1CC1,N,16.433